**Enthalpies of isomers (calculated, isolated molecules, 298.15 K, from a machine-learned potential, ±0.9 kJ/mol)**

C9H16OSi

isomer: enthalpy above the lowest of these (kJ/mol)
- C=C/C=C(\C(=O)[SiH3])C(C)(C)C: 0.0
- C=C/C=C(/C(=O)[SiH3])C(C)(C)C: 10.8

C6H12O2S

- CC(=O)OC(C)(C)CS: 0.0
- COC(=O)C[C@@H](C)CS: 26.0
- CC(C)CC(=S)OCO: 71.4
- CC(C)COC(=S)CO: 92.3
- COCCSCC(C)=O: 121.9
- O[C@@H](CS)[C@@H](O)C1CC1: 144.5
- CCCS(=O)(=O)C1CC1: 155.1
- C=CCC(S)(OC)OC: 194.3

C8H11NO2

- C=C/C=C(\CN)C(=O)[C@@H]1CO1: 0.0
- C=C/C=C(/CN)C(=O)[C@@H]1CO1: 4.4